Calculated proton affinities of NC(=S)Cc1ccccc1 (isolated molecules, 298.15 K, ±0.5 kcal/mol):

ion formed: atom | proton affinity (kcal/mol)
- NC(=[SH+])Cc1ccccc1: S | 216.9